# Computed conformers of CO[C@H](C)N1CS[C@H](Oc2cc(N)c3nsnc3n2)C[C@]1(C)Cl (isolated molecules, atoms numbered as in the SMILES, hydrogens last, from a machine-learned potential, ±0.004 eV)

| conformer | shape | relative energy (eV) |
| --- | --- | --- |
| 1 | C1-O2-C3-C4 -168°; O2-C3-N5-C6 44°; S7-C8-O9-C10 162°; C8-O9-C10-C11 176°; C11-C12-N13-H35 -166° | 0.000 |
| 2 | C1-O2-C3-C4 -169°; O2-C3-N5-C6 56°; S7-C8-O9-C10 154°; C8-O9-C10-C11 -177°; C11-C12-N13-H35 -167° | 0.065 |
| 3 | C1-O2-C3-C4 -81°; O2-C3-N5-C6 -149°; S7-C8-O9-C10 160°; C8-O9-C10-C11 176°; C11-C12-N13-H35 167°; C3 on N5 equatorial; O9 on C8 axial; C22 on C21 equatorial; Cl23 on C21 axial | 0.199 |
| 4 | C1-O2-C3-C4 -95°; O2-C3-N5-C6 46°; S7-C8-O9-C10 -59°; C8-O9-C10-C11 171°; C11-C12-N13-H35 166° | 0.284 |